# Reaction enthalpies from bond strengths (calculated, isolated molecules, 298.15 K, bond dissociation enthalpies in kcal/mol, ±0.5 kcal/mol)

NNc1nonc1N + C → Cc1nonc1NN + N: ΔH -3.2 kcal/mol
  broken: C-N in NNc1nonc1N 112.3, C-H in C 104.7
  formed: C-C in Cc1nonc1NN 113.0, N-H in N 107.2